Distorted molecules: computed positions (Å) and forces (eV/Å, ±0.009); atoms in the order of the SMILES, hydrogens last

FC(F)[C@H]1CC[C@@H](c2cccs2)CC1

Energy above the relaxed shape: 2.142 eV

atom  x (Å)   y (Å)   z (Å)   Fx (eV/Å)  Fy (eV/Å)  Fz (eV/Å)
F1    4.178   1.617   -0.190  0.033      0.085      0.478
C2    3.364   1.104   -1.122  -0.981     2.120      -0.913
F3    3.415   2.051   -2.204  -0.444     -1.344     1.370
C4    1.954   0.884   -0.626  0.597      0.663      2.328
C5    0.987   0.440   -1.713  2.230      -1.448     1.684
C6    -0.100  -0.437  -1.193  -3.313     5.319      -0.453
C7    -0.611  0.121   0.174   1.988      0.881      -0.094
C8    -1.906  -0.470  0.601   4.843      -0.330     -1.671
C9    -2.952  0.153   0.953   -5.842     5.742      3.120
C10   -4.035  -0.708  1.337   -2.412     5.021      1.049
C11   -3.737  -1.964  1.198   -2.413     -3.508     0.625
S12   -2.202  -2.089  0.673   3.076      -3.875     -1.308
C13   0.585   -0.202  1.184   -2.666     1.366      1.721
C14   1.933   -0.091  0.624   1.072      -1.733     -3.810
H15   3.774   0.223   -1.479  1.050      -1.683     -0.908
H16   1.686   1.849   -0.172  -0.299     0.061      -0.410
H17   1.569   -0.156  -2.377  0.437      -0.283     -1.024
H18   0.703   1.310   -2.171  -1.235     1.817      -1.468
H19   0.168   -1.389  -1.134  1.160      -4.112     0.487
H20   -0.906  -0.340  -1.947  0.098      -0.455     0.456
H21   -0.688  1.322   0.151   -0.129     -2.757     -0.219
H22   -3.059  1.304   1.178   0.460      -2.369     -0.891
H23   -4.979  -0.247  1.746   1.026      -0.925     -0.626
H24   -4.419  -2.823  1.371   0.957      0.676      -0.152
H25   0.426   -1.170  1.685   -0.024     0.305      -0.296
H26   0.492   0.584   1.979   -0.054     -0.731     -0.319
H27   2.658   0.151   1.349   0.841      0.454      0.762
H28   2.218   -1.114  0.206   -0.055     1.043      0.482

COCC1=C[C@@H]1CC(=O)O

Energy above the relaxed shape: 0.292 eV

atom  x (Å)   y (Å)   z (Å)   Fx (eV/Å)  Fy (eV/Å)  Fz (eV/Å)
C1    1.286   -1.820  -1.862  0.796      2.491      1.316
O2    0.851   -0.779  -0.895  0.173      -0.837     -1.576
C3    0.348   0.373   -1.595  0.360      -0.715     0.830
C4    -0.192  1.234   -0.532  0.768      0.933      -1.159
C5    -0.310  2.416   0.001   -0.262     -1.878     -0.002
C6    -0.982  1.245   0.689   -1.495     0.085      1.026
C7    -0.458  0.679   2.010   0.192      -0.283     -1.484
C8    -0.917  -0.746  2.239   0.289      0.088      0.942
O9    -1.524  -1.073  3.233   0.139      -0.041     -0.712
O10   -0.534  -1.642  1.319   -1.074     -0.783     1.316
H11   2.152   -1.407  -2.414  -0.592     -0.345     0.007
H12   0.482   -2.125  -2.475  -0.823     -0.131     -0.791
H13   1.603   -2.614  -1.250  0.417      -1.032     0.610
H14   -0.416  0.067   -2.292  -0.526     -0.135     -0.239
H15   1.144   0.831   -2.172  0.208      0.298      0.044
H16   -0.161  3.446   0.001   0.218      1.241      -0.007
H17   -2.093  1.174   0.597   0.770      -0.013     0.135
H18   -0.781  1.274   2.818   -0.498     0.553      0.982
H19   0.631   0.731   1.978   0.107      -0.212     0.026
H20   -0.081  -1.238  0.599   0.832      0.719      -1.261

C[S@@](=O)[C@@](N)(C#N)CCC(=O)O

Energy above the relaxed shape: 0.160 eV

atom  x (Å)   y (Å)   z (Å)   Fx (eV/Å)  Fy (eV/Å)  Fz (eV/Å)
C1    -0.303  2.075   -2.669  -0.007     -0.025     0.006
S2    -1.246  0.917   -1.675  0.006      0.020      -0.001
O3    -1.412  -0.302  -2.506  -0.004     -0.009     -0.021
C4    0.142   0.378   -0.486  -0.042     -0.109     -0.046
N5    1.090   -0.446  -1.178  0.005      0.007      -0.014
C6    0.769   1.577   0.062   -0.013     -0.010     0.018
N7    1.226   2.554   0.480   0.003      0.009      0.001
C8    -0.587  -0.420  0.597   -1.043     -1.788     -1.075
C9    0.362   -0.931  1.664   -0.042     -0.059     -0.038
C10   -0.361  -1.744  2.699   -0.012     0.008      -0.023
O11   -1.541  -1.977  2.708   -0.007     -0.008     0.020
O12   0.481   -2.198  3.647   0.003      -0.006     0.016
H13   0.587   1.580   -3.055  -0.006     0.001      0.001
H14   -0.051  2.952   -2.077  0.008      0.012      0.011
H15   -0.954  2.350   -3.494  -0.003     -0.001     -0.006
H16   1.729   0.101   -1.740  -0.011     -0.007     0.007
H17   0.568   -1.063  -1.799  0.009      0.012      0.019
H18   -1.139  -1.337  0.054   1.196      2.030      1.184
H19   -1.363  0.203   1.044   -0.043     -0.081     -0.042
H20   1.148   -1.545  1.228   0.009      -0.006     -0.006
H21   0.865   -0.109  2.178   -0.014     0.010      -0.011
H22   -0.059  -2.702  4.269   0.008      -0.001     -0.001

C=C(C)/C(=C/Br)C1CC1

Energy above the relaxed shape: 7.895 eV

atom  x (Å)   y (Å)   z (Å)   Fx (eV/Å)  Fy (eV/Å)  Fz (eV/Å)
C1    0.235   1.982   -0.371  7.525      10.507     1.769
C2    -0.286  0.976   -0.736  -10.334    -13.067    -5.416
C3    -1.681  0.949   -1.583  9.104      10.899     0.416
C4    -0.062  -0.626  -0.399  10.053     15.255     8.685
C5    -0.653  -1.473  -0.921  -6.813     -11.504    -5.639
Br6   -0.254  -3.407  -0.601  -0.707     1.588      -0.488
C7    1.025   -0.719  0.615   3.463      0.233      -4.059
C8    1.264   0.030   1.921   -12.796    -2.507     -4.656
C9    0.868   -1.427  1.801   4.809      -3.090     2.882
H10   0.073   3.065   -0.795  -0.207     -2.330     1.110
H11   1.264   1.798   -0.032  -0.392     0.696      0.829
H12   -2.419  0.552   -1.214  -7.703     -3.561     4.581
H13   -1.676  0.789   -2.550  0.965      -1.484     -4.772
H14   -1.739  2.372   -1.758  -0.772     -3.989     0.811
H15   -1.452  -1.076  -1.461  -1.436     -1.376     -1.686
H16   1.985   -0.935  0.058   -1.001     0.135      0.582
H17   0.287   0.572   2.028   1.636      0.338      0.761
H18   2.057   0.273   2.300   8.379      2.800      3.604
H19   1.914   -2.026  1.985   -3.221     0.618      0.021
H20   -0.057  -1.880  2.042   -0.550     -0.160     0.664

C=CCC(=O)CC(=O)[C@@H]1CO1

Energy above the relaxed shape: 0.477 eV

atom  x (Å)   y (Å)   z (Å)   Fx (eV/Å)  Fy (eV/Å)  Fz (eV/Å)
C1    -1.702  0.976   2.744   -0.848     -1.646     -1.284
C2    -1.953  0.126   1.705   0.735      0.777      1.979
C3    -1.541  0.440   0.318   -1.776     -0.709     -0.773
C4    -0.709  -0.613  -0.347  1.124      -1.406     2.420
O5    -0.350  -1.623  0.281   -0.649     1.380      -1.314
C6    -0.243  -0.381  -1.735  -3.036     -0.038     -1.613
C7    1.141   -0.682  -1.991  2.377      -2.925     -2.929
O8    1.494   -1.455  -2.918  -0.763     1.786      2.025
C9    2.179   -0.010  -1.201  0.820      0.727      -0.259
C10   2.392   -0.273  0.224   -0.185     -2.085     0.482
O11   1.677   0.854   -0.195  -0.511     0.732      0.468
H12   -1.281  1.936   2.567   0.410      0.596      -0.049
H13   -1.984  0.710   3.750   -0.023     0.039      0.054
H14   -2.395  -0.848  1.923   0.133      0.296      -0.248
H15   -2.473  0.495   -0.293  0.434      0.130      0.066
H16   -1.072  1.395   0.222   0.455      0.637      0.002
H17   -0.456  0.644   -2.066  0.172      0.053      0.323
H18   -0.899  -1.002  -2.428  0.918      0.456      0.814
H19   3.021   0.401   -1.767  -0.332     -0.267     0.049
H20   1.829   -1.150  0.669   0.562      1.422      -0.356
H21   3.386   -0.084  0.604   -0.017     0.049      0.143

Nc1ccc(C=C=CCC(F)F)cc1

Energy above the relaxed shape: 1.846 eV

atom  x (Å)   y (Å)   z (Å)   Fx (eV/Å)  Fy (eV/Å)  Fz (eV/Å)
N1    2.500   -3.930  -0.309  -0.013     0.350      0.939
C2    2.014   -2.610  -0.526  0.032      -3.184     -1.258
C3    1.785   -2.169  -1.819  1.673      1.035      -1.520
C4    1.299   -0.891  -2.095  -1.042     -1.294     2.425
C5    0.661   -0.176  -1.068  2.019      -1.650     2.784
C6    0.161   1.111   -1.351  -2.912     3.471      1.402
C7    -0.510  1.911   -0.436  0.471      -0.164     -0.367
C8    -1.168  2.687   0.485   2.614      -3.809     -4.256
C9    -2.560  2.454   0.725   -2.851     0.734      0.796
C10   -2.768  1.973   2.150   -2.662     3.051      0.823
F11   -2.229  2.912   3.088   -1.038     -1.670     -1.655
F12   -4.173  1.813   2.464   2.406      0.687      -0.603
C13   0.797   -0.676  0.324   1.796      -3.148     -6.106
C14   1.450   -1.964  0.495   -2.498     5.404      1.381
H15   3.208   -4.232  -0.931  0.501      -0.082     -0.832
H16   2.839   -4.124  0.636   -0.417     0.414      -0.423
H17   2.275   -2.660  -2.663  -0.276     -0.285     0.370
H18   1.300   -0.517  -3.067  -0.031     0.487      -1.477
H19   0.165   1.436   -2.402  0.038      0.023      0.545
H20   -0.593  3.373   0.970   1.145      1.953      1.542
H21   -3.107  3.430   0.644   0.089      -0.927     -0.087
H22   -2.964  1.694   0.015   0.143      0.695      0.666
H23   -2.382  1.047   2.314   1.419      -2.390     0.830
H24   0.442   -0.100  1.067   -1.149     1.546      2.648
H25   1.457   -2.195  1.509   0.544      -1.252     1.430